## Conformers, computed (gas phase, atoms numbered as in the SMILES, hydrogens last, machine-learned potential, ±0.4 kJ/mol)

### Nc1ccoc1N[C@H](O)[C@H]1CS[C@H]2C[C@@H]3CC[C@@H]3C[C@@H]2C1

conformer	shape	relative energy (kJ/mol)
1	H22-N1-C2-C3 -47°; O5-C6-N7-C8 56°; C6-N7-C8-O9 -74°; N7-C8-O9-H28 53°; N7-C8-C10-C11 -72°	0.0
2	H22-N1-C2-C3 -162°; O5-C6-N7-C8 -93°; C6-N7-C8-O9 -166°; N7-C8-O9-H28 45°; N7-C8-C10-C11 -83°	12.8
3	H22-N1-C2-C3 22°; O5-C6-N7-C8 -111°; C6-N7-C8-O9 -84°; N7-C8-O9-H28 -45°; N7-C8-C10-C11 56°; hydrogen bond N1-H···O9 2.24 Å	14.3
4	H22-N1-C2-C3 147°; O5-C6-N7-C8 -109°; C6-N7-C8-O9 -86°; N7-C8-O9-H28 -47°; N7-C8-C10-C11 165°; hydrogen bond N1-H···O9 2.26 Å	14.5
5	H22-N1-C2-C3 -160°; O5-C6-N7-C8 -103°; C6-N7-C8-O9 -153°; N7-C8-O9-H28 41°; N7-C8-C10-C11 174°	18.6

### Nc1ccoc1N[C@H](O)[C@H]1CS[C@@H]2C[C@H]3CC[C@H]3C[C@H]2C1

conformer	shape	relative energy (kJ/mol)
1	H22-N1-C2-C3 -47°; O5-C6-N7-C8 56°; C6-N7-C8-O9 -75°; N7-C8-O9-H28 54°; N7-C8-C10-C11 62°	0.0
2	H22-N1-C2-C3 -153°; O5-C6-N7-C8 118°; C6-N7-C8-O9 85°; N7-C8-O9-H28 45°; N7-C8-C10-C11 176°; hydrogen bond N1-H···O9 2.20 Å	6.2
3	H22-N1-C2-C3 -64°; O5-C6-N7-C8 -46°; C6-N7-C8-O9 -63°; N7-C8-O9-H28 64°; N7-C8-C10-C11 177°	7.4
4	H22-N1-C2-C3 -38°; O5-C6-N7-C8 -103°; C6-N7-C8-O9 -146°; N7-C8-O9-H28 39°; N7-C8-C10-C11 175°	11.6
5	H22-N1-C2-C3 179°; O5-C6-N7-C8 -121°; C6-N7-C8-O9 -94°; N7-C8-O9-H28 -48°; N7-C8-C10-C11 169°; hydrogen bond N1-H···O9 2.25 Å	12.5

### CC/C=C/C=N/C=O

conformer	shape	relative energy (kJ/mol)
1	C1-C2-C3-C4 -1°; C3-C4-C5-N6 -179°; C5-N6-C7-O8 44°	0.0
2	C1-C2-C3-C4 -119°; C3-C4-C5-N6 180°; C5-N6-C7-O8 -1°	5.2

### CC/C=C/C=N\C=O

conformer	shape	relative energy (kJ/mol)
1	C1-C2-C3-C4 -1°; C3-C4-C5-N6 -178°; C5-N6-C7-O8 -67°	0.0
2	C1-C2-C3-C4 -121°; C3-C4-C5-N6 -178°; C5-N6-C7-O8 -68°	0.8
3	C1-C2-C3-C4 -121°; C3-C4-C5-N6 -32°; C5-N6-C7-O8 99°	13.3
4	C1-C2-C3-C4 -119°; C3-C4-C5-N6 29°; C5-N6-C7-O8 -102°	13.4
5	C1-C2-C3-C4 -2°; C3-C4-C5-N6 -32°; C5-N6-C7-O8 99°	13.6

### CC/C=C\C=N/C=O

conformer	shape	relative energy (kJ/mol)
1	C1-C2-C3-C4 115°; C3-C4-C5-N6 -180°; C5-N6-C7-O8 72°	0.0
2	C1-C2-C3-C4 -119°; C3-C4-C5-N6 179°; C5-N6-C7-O8 72°	0.0
3	C1-C2-C3-C4 -128°; C3-C4-C5-N6 58°; C5-N6-C7-O8 -110°	11.4
4	C1-C2-C3-C4 -125°; C3-C4-C5-N6 -54°; C5-N6-C7-O8 115°	12.1

### CC/C=C\C=N\C=O

conformer	shape	relative energy (kJ/mol)
1	C1-C2-C3-C4 -121°; C3-C4-C5-N6 180°; C5-N6-C7-O8 -43°	0.0
2	C1-C2-C3-C4 -118°; C3-C4-C5-N6 178°; C5-N6-C7-O8 -44°	0.0
3	C1-C2-C3-C4 -92°; C3-C4-C5-N6 15°; C5-N6-C7-O8 176°	11.4
4	C1-C2-C3-C4 1°; C3-C4-C5-N6 179°; C5-N6-C7-O8 -43°	11.7